## Enthalpies of homolysis, computed (isolated molecules, 298.15 K, machine-learned potential, ±0.4 kcal/mol)

### C#CCOCSC

bond: radicals formed, enthalpy of homolysis (kcal/mol)
C-H: [C]#CCOCSC + hydrogen atom ([H]), 133.1
C-C: [C]#C + [CH2]OCSC, 120.4
C-H: C#CCOCS[CH2] + hydrogen atom ([H]), 94.6
C-H: C#CCO[CH]SC + hydrogen atom ([H]), 94.4
C-H: C#C[CH]OCSC + hydrogen atom ([H]), 85.8
C-O: C#CC[O] + [CH2]SC, 80.8
C-S: C#CCOC[S] + methyl radical ([CH3]), 74.2
C-S: C#CCO[CH2] + C[S], 72.3
C-O: C#C[CH2] + CSC[O], 71.6

### C#CCOC[N+](=O)[O-]

C-H: [C]#CCOC[N+](=O)[O-] + hydrogen atom ([H]), 133.6
C-C: [C]#C + [CH2]OC[N+](=O)[O-], 122.0
C-H: C#CCO[CH][N+](=O)[O-] + hydrogen atom ([H]), 95.0
C-O: C#CC[O] + [CH2][N+](=O)[O-], 87.8
C-H: C#C[CH]OC[N+](=O)[O-] + hydrogen atom ([H]), 86.8
C-O: C#C[CH2] + [O]C[N+](=O)[O-], 73.8
C-N: C#CCO[CH2] + O=[N+][O-], 59.4